Electron affinities of radicals (calculated, isolated molecules, 298.15 K, ±1.9 kJ/mol)

radical,anion,electron affinity (kJ/mol)
CN(C)[CH]S(=O)(=O)O,CN(C)[CH-]S(=O)(=O)O,165
CC[CH]S(=O)(=O)O,CC[CH-]S(=O)(=O)O,207
CC(C)[CH]S(=O)(=O)O,CC(C)[CH-]S(=O)(=O)O,209
COC(=O)[CH]S(=O)(=O)O,COC(=O)[CH-]S(=O)(=O)O,330
CN(C)CS([O])(=O)=O,CN(C)CS(=O)(=O)[O-],348
CCCS([O])(=O)=O,CCCS(=O)(=O)[O-],432
CC(C)CS([O])(=O)=O,CC(C)CS(=O)(=O)[O-],435
COC(=O)CS([O])(=O)=O,COC(=O)CS(=O)(=O)[O-],462